**Reaction enthalpies from bond strengths, calculated (isolated molecules, 298.15 K, bond dissociation enthalpies in kcal/mol, ±0.5 kcal/mol)**

COC(=O)CC(C)=O + O → COC(=O)C(O)C(C)=O + [H][H]: ΔH 19.5 kcal/mol
  broken: C-H in COC(=O)CC(C)=O 92.1, O-H in O 118.6
  formed: C-O in COC(=O)C(O)C(C)=O 87.1, H-H in [H][H] 104.1

CC(=O)OCCCCCCO + O → OCCCO + CCCOC(C)=O: ΔH 9.9 kcal/mol
  broken: C-C in CC(=O)OCCCCCCO 89.0, O-H in O 118.6
  formed: C-O in OCCCO 95.9, C-H in CCCOC(C)=O 101.8